Conformers, computed (gas phase, atoms numbered as in the SMILES, hydrogens last, from a machine-learned potential, ±0.4 kJ/mol)

**CN(C)c1nscc1NS(=O)(=O)[C@@H]1N[C@H]2CCSC[C@H]2N1**

conformer,shape,ΔE (kJ/mol)
1,C1-N2-C4-N5 20°; C7-C8-N9-S10 45°; C8-N9-S10-O11 -49°; N9-S10-C13-N14 -161°; hydrogen bond N21-H···O12 2.24 Å,0.00
2,C1-N2-C4-N5 20°; C7-C8-N9-S10 -61°; C8-N9-S10-O11 -166°; N9-S10-C13-N14 -53°,3.37
3,C1-N2-C4-N5 -108°; C7-C8-N9-S10 41°; C8-N9-S10-O11 -169°; N9-S10-C13-N14 -57°,6.04
4,C1-N2-C4-N5 -109°; C7-C8-N9-S10 -10°; C8-N9-S10-O11 -154°; N9-S10-C13-N14 -67°,6.08
5,C1-N2-C4-N5 -109°; C7-C8-N9-S10 -14°; C8-N9-S10-O11 -20°; N9-S10-C13-N14 -62°; N14 on C15 equatorial; N21 on C20 axial,8.36

**CN(C)c1nscc1NS(=O)(=O)[C@H]1N[C@H]2CCSC[C@H]2N1**

conformer,shape,ΔE (kJ/mol)
1,C1-N2-C4-N5 107°; C7-C8-N9-S10 -30°; C8-N9-S10-O11 -177°; N9-S10-C13-N14 -160°,0.00
2,C1-N2-C4-N5 -108°; C7-C8-N9-S10 -35°; C8-N9-S10-O11 174°; N9-S10-C13-N14 -49°,3.62
3,C1-N2-C4-N5 110°; C7-C8-N9-S10 -32°; C8-N9-S10-O11 -173°; N9-S10-C13-N14 -146°; N14 on C15 equatorial; N21 on C20 axial,7.05
4,C1-N2-C4-N5 113°; C7-C8-N9-S10 50°; C8-N9-S10-O11 -179°; N9-S10-C13-N14 -73°,9.26
5,C1-N2-C4-N5 104°; C7-C8-N9-S10 -37°; C8-N9-S10-O11 180°; N9-S10-C13-N14 174°,15.50

**CN(C)c1occ(NC(=O)c2cnnc(S(N)(=O)=O)c2)c1Cl**

conformer,shape,ΔE (kJ/mol)
1,C1-N2-C4-O5 -12°; C6-C7-N8-C9 -2°; C7-N8-C9-O10 0°; N8-C9-C11-C12 -173°; N14-C15-S16-N17 -36°,0.00
2,C1-N2-C4-O5 176°; C6-C7-N8-C9 -1°; C7-N8-C9-O10 1°; N8-C9-C11-C12 166°; N14-C15-S16-N17 56°,7.36
3,C1-N2-C4-O5 41°; C6-C7-N8-C9 1°; C7-N8-C9-O10 0°; N8-C9-C11-C12 -166°; N14-C15-S16-N17 55°,7.74
4,C1-N2-C4-O5 -25°; C6-C7-N8-C9 0°; C7-N8-C9-O10 -1°; N8-C9-C11-C12 162°; N14-C15-S16-N17 56°,7.99
5,C1-N2-C4-O5 -128°; C6-C7-N8-C9 1°; C7-N8-C9-O10 0°; N8-C9-C11-C12 13°; N14-C15-S16-N17 53°,8.31